Bond dissociation enthalpies (calculated, gas phase, 298.15 K, some bonds left out, machine-learned potential, ±0.5 kcal/mol)

O=C(NC[N+](=O)[O-])c1cccc(Cl)c1:

{"bond": "C-N", "radicals_formed": "O=[C]c1cccc(Cl)c1 + [NH]C[N+](=O)[O-]", "bond_dissociation_enthalpy_kcal_per_mol": 95.7}
{"bond": "C-N", "radicals_formed": "[NH]C(=O)c1cccc(Cl)c1 + [CH2][N+](=O)[O-]", "bond_dissociation_enthalpy_kcal_per_mol": 95.4}
{"bond": "C-C", "radicals_formed": "O=[C]NC[N+](=O)[O-] + Clc1c[c]ccc1", "bond_dissociation_enthalpy_kcal_per_mol": 103.3}
{"bond": "C-Cl", "radicals_formed": "O=C(NC[N+](=O)[O-])c1c[c]ccc1 + [Cl]", "bond_dissociation_enthalpy_kcal_per_mol": 96.6}
{"bond": "N-H", "radicals_formed": "O=C([N]C[N+](=O)[O-])c1cccc(Cl)c1 + [H]", "bond_dissociation_enthalpy_kcal_per_mol": 109.8}
{"bond": "C-H", "radicals_formed": "O=C(N[CH][N+](=O)[O-])c1cccc(Cl)c1 + [H]", "bond_dissociation_enthalpy_kcal_per_mol": 88.0}
{"bond": "C-H", "radicals_formed": "O=C(NC[N+](=O)[O-])c1[c]ccc(Cl)c1 + [H]", "bond_dissociation_enthalpy_kcal_per_mol": 112.0}
{"bond": "C-H", "radicals_formed": "O=C(NC[N+](=O)[O-])c1c[c]cc(Cl)c1 + [H]", "bond_dissociation_enthalpy_kcal_per_mol": 113.3}
{"bond": "C-H", "radicals_formed": "O=C(NC[N+](=O)[O-])c1cc[c]c(Cl)c1 + [H]", "bond_dissociation_enthalpy_kcal_per_mol": 114.8}
{"bond": "C-H", "radicals_formed": "O=C(NC[N+](=O)[O-])c1[c]c(Cl)ccc1 + [H]", "bond_dissociation_enthalpy_kcal_per_mol": 112.9}
{"bond": "C-N", "radicals_formed": "[CH2]NC(=O)c1cccc(Cl)c1 + O=[N+][O-]", "bond_dissociation_enthalpy_kcal_per_mol": 54.8}

C=CC(CO)CC(C=C)OC:

{"bond": "C-C", "radicals_formed": "[CH]=C + C=CC(C[CH]CO)OC", "bond_dissociation_enthalpy_kcal_per_mol": 98.0}
{"bond": "C-C", "radicals_formed": "C=C[CH]CC(C=C)OC + [CH2]O", "bond_dissociation_enthalpy_kcal_per_mol": 72.2}
{"bond": "C-O", "radicals_formed": "[CH2]C(C=C)CC(C=C)OC + [OH]", "bond_dissociation_enthalpy_kcal_per_mol": 94.6}
{"bond": "C-C", "radicals_formed": "C=C[CH]CO + [CH2]C(C=C)OC", "bond_dissociation_enthalpy_kcal_per_mol": 77.4}
{"bond": "C-C", "radicals_formed": "[CH2]C(C=C)CO + C=C[CH]OC", "bond_dissociation_enthalpy_kcal_per_mol": 72.1}
{"bond": "C-C", "radicals_formed": "C=CC(CO)C[CH]OC + [CH]=C", "bond_dissociation_enthalpy_kcal_per_mol": 95.6}
{"bond": "C-O", "radicals_formed": "C=C[CH]CC(C=C)CO + C[O]", "bond_dissociation_enthalpy_kcal_per_mol": 72.0}
{"bond": "C-O", "radicals_formed": "C=CC([O])CC(C=C)CO + [CH3]", "bond_dissociation_enthalpy_kcal_per_mol": 83.9}
{"bond": "C-H", "radicals_formed": "[CH]=CC(CO)CC(C=C)OC + [H]", "bond_dissociation_enthalpy_kcal_per_mol": 109.6}
{"bond": "C-H", "radicals_formed": "C=[C]C(CO)CC(C=C)OC + [H]", "bond_dissociation_enthalpy_kcal_per_mol": 107.8}
{"bond": "C-H", "radicals_formed": "C=C[C](CO)CC(C=C)OC + [H]", "bond_dissociation_enthalpy_kcal_per_mol": 82.2}
{"bond": "C-H", "radicals_formed": "C=CC([CH]O)CC(C=C)OC + [H]", "bond_dissociation_enthalpy_kcal_per_mol": 94.0}
{"bond": "O-H", "radicals_formed": "C=CC(C[O])CC(C=C)OC + [H]", "bond_dissociation_enthalpy_kcal_per_mol": 104.8}
{"bond": "C-H", "radicals_formed": "C=CC([CH]C(C=C)OC)CO + [H]", "bond_dissociation_enthalpy_kcal_per_mol": 100.1}
{"bond": "C-H", "radicals_formed": "C=C[C](CC(C=C)CO)OC + [H]", "bond_dissociation_enthalpy_kcal_per_mol": 80.2}
{"bond": "C-H", "radicals_formed": "C=[C]C(CC(C=C)CO)OC + [H]", "bond_dissociation_enthalpy_kcal_per_mol": 108.5}
{"bond": "C-H", "radicals_formed": "[CH]=CC(CC(C=C)CO)OC + [H]", "bond_dissociation_enthalpy_kcal_per_mol": 111.2}
{"bond": "C-H", "radicals_formed": "[CH2]OC(C=C)CC(C=C)CO + [H]", "bond_dissociation_enthalpy_kcal_per_mol": 96.5}

ON1C=CC=CC1:

{"bond": "N-O", "radicals_formed": "[OH] + C1=CC[N]C=C1", "bond_dissociation_enthalpy_kcal_per_mol": 39.6}
{"bond": "O-H", "radicals_formed": "[O]N1C=CC=CC1 + [H]", "bond_dissociation_enthalpy_kcal_per_mol": 66.9}
{"bond": "C-H", "radicals_formed": "ON1[C]=CC=CC1 + [H]", "bond_dissociation_enthalpy_kcal_per_mol": 110.4}
{"bond": "C-H", "radicals_formed": "ON1C=[C]C=CC1 + [H]", "bond_dissociation_enthalpy_kcal_per_mol": 114.9}
{"bond": "C-H", "radicals_formed": "ON1C=C[C]=CC1 + [H]", "bond_dissociation_enthalpy_kcal_per_mol": 111.8}
{"bond": "C-H", "radicals_formed": "ON1C=CC=[C]C1 + [H]", "bond_dissociation_enthalpy_kcal_per_mol": 112.4}
{"bond": "C-H", "radicals_formed": "ON1[CH]C=CC=C1 + [H]", "bond_dissociation_enthalpy_kcal_per_mol": 69.7}

OC(Nc1ccccc1)c1ccccc1:

{"bond": "C-O", "radicals_formed": "[OH] + [CH](Nc1ccccc1)c1ccccc1", "bond_dissociation_enthalpy_kcal_per_mol": 80.1}
{"bond": "C-N", "radicals_formed": "O[CH]c1ccccc1 + [NH]c1ccccc1", "bond_dissociation_enthalpy_kcal_per_mol": 63.1}
{"bond": "C-N", "radicals_formed": "[NH]C(O)c1ccccc1 + [c]1ccccc1", "bond_dissociation_enthalpy_kcal_per_mol": 101.4}
{"bond": "C-C", "radicals_formed": "O[CH]Nc1ccccc1 + [c]1ccccc1", "bond_dissociation_enthalpy_kcal_per_mol": 98.0}
{"bond": "O-H", "radicals_formed": "[O]C(Nc1ccccc1)c1ccccc1 + [H]", "bond_dissociation_enthalpy_kcal_per_mol": 106.8}
{"bond": "C-H", "radicals_formed": "O[C](Nc1ccccc1)c1ccccc1 + [H]", "bond_dissociation_enthalpy_kcal_per_mol": 82.7}
{"bond": "N-H", "radicals_formed": "OC([N]c1ccccc1)c1ccccc1 + [H]", "bond_dissociation_enthalpy_kcal_per_mol": 90.4}
{"bond": "C-H", "radicals_formed": "OC(Nc1[c]cccc1)c1ccccc1 + [H]", "bond_dissociation_enthalpy_kcal_per_mol": 113.6}
{"bond": "C-H", "radicals_formed": "OC(Nc1c[c]ccc1)c1ccccc1 + [H]", "bond_dissociation_enthalpy_kcal_per_mol": 112.4}
{"bond": "C-H", "radicals_formed": "OC(Nc1cc[c]cc1)c1ccccc1 + [H]", "bond_dissociation_enthalpy_kcal_per_mol": 113.6}
{"bond": "C-H", "radicals_formed": "OC(Nc1ccccc1)c1[c]cccc1 + [H]", "bond_dissociation_enthalpy_kcal_per_mol": 111.9}
{"bond": "C-H", "radicals_formed": "OC(Nc1ccccc1)c1c[c]ccc1 + [H]", "bond_dissociation_enthalpy_kcal_per_mol": 112.7}
{"bond": "C-H", "radicals_formed": "OC(Nc1ccccc1)c1cc[c]cc1 + [H]", "bond_dissociation_enthalpy_kcal_per_mol": 113.0}

OCc1cccc(Cl)c1:

{"bond": "C-O", "radicals_formed": "[OH] + [CH2]c1cccc(Cl)c1", "bond_dissociation_enthalpy_kcal_per_mol": 81.3}
{"bond": "C-C", "radicals_formed": "[CH2]O + Clc1c[c]ccc1", "bond_dissociation_enthalpy_kcal_per_mol": 99.2}
{"bond": "C-Cl", "radicals_formed": "OCc1c[c]ccc1 + [Cl]", "bond_dissociation_enthalpy_kcal_per_mol": 96.8}
{"bond": "O-H", "radicals_formed": "[O]Cc1cccc(Cl)c1 + [H]", "bond_dissociation_enthalpy_kcal_per_mol": 105.2}
{"bond": "C-H", "radicals_formed": "O[CH]c1cccc(Cl)c1 + [H]", "bond_dissociation_enthalpy_kcal_per_mol": 82.9}
{"bond": "C-H", "radicals_formed": "OCc1[c]ccc(Cl)c1 + [H]", "bond_dissociation_enthalpy_kcal_per_mol": 113.3}
{"bond": "C-H", "radicals_formed": "OCc1c[c]cc(Cl)c1 + [H]", "bond_dissociation_enthalpy_kcal_per_mol": 112.9}
{"bond": "C-H", "radicals_formed": "OCc1cc[c]c(Cl)c1 + [H]", "bond_dissociation_enthalpy_kcal_per_mol": 114.7}
{"bond": "C-H", "radicals_formed": "OCc1[c]c(Cl)ccc1 + [H]", "bond_dissociation_enthalpy_kcal_per_mol": 114.4}

C=CC=CC(=O)C(=O)OC:

{"bond": "C-C", "radicals_formed": "[CH]=C + [CH]=CC(=O)C(=O)OC", "bond_dissociation_enthalpy_kcal_per_mol": 117.7}
{"bond": "C-C", "radicals_formed": "[CH]=CC=C + COC(=O)[C]=O", "bond_dissociation_enthalpy_kcal_per_mol": 99.0}
{"bond": "C-C", "radicals_formed": "C=CC=C[C]=O + CO[C]=O", "bond_dissociation_enthalpy_kcal_per_mol": 79.8}
{"bond": "C-O", "radicals_formed": "C=CC=CC(=O)[C]=O + C[O]", "bond_dissociation_enthalpy_kcal_per_mol": 96.4}
{"bond": "C-H", "radicals_formed": "[CH]=CC=CC(=O)C(=O)OC + [H]", "bond_dissociation_enthalpy_kcal_per_mol": 112.2}
{"bond": "C-H", "radicals_formed": "C=[C]C=CC(=O)C(=O)OC + [H]", "bond_dissociation_enthalpy_kcal_per_mol": 96.3}
{"bond": "C-H", "radicals_formed": "C=C[C]=CC(=O)C(=O)OC + [H]", "bond_dissociation_enthalpy_kcal_per_mol": 103.3}
{"bond": "C-H", "radicals_formed": "C=CC=[C]C(=O)C(=O)OC + [H]", "bond_dissociation_enthalpy_kcal_per_mol": 113.1}
{"bond": "C-H", "radicals_formed": "[CH2]OC(=O)C(=O)C=CC=C + [H]", "bond_dissociation_enthalpy_kcal_per_mol": 99.4}

C=CC1COC(Cl)C1:

{"bond": "C-C", "radicals_formed": "[CH]=C + ClC1C[CH]CO1", "bond_dissociation_enthalpy_kcal_per_mol": 99.1}
{"bond": "C-Cl", "radicals_formed": "C=CC1C[CH]OC1 + [Cl]", "bond_dissociation_enthalpy_kcal_per_mol": 83.7}
{"bond": "C-H", "radicals_formed": "[CH]=CC1COC(Cl)C1 + [H]", "bond_dissociation_enthalpy_kcal_per_mol": 111.6}
{"bond": "C-H", "radicals_formed": "C=[C]C1COC(Cl)C1 + [H]", "bond_dissociation_enthalpy_kcal_per_mol": 108.6}
{"bond": "C-H", "radicals_formed": "C=C[C]1COC(Cl)C1 + [H]", "bond_dissociation_enthalpy_kcal_per_mol": 83.6}
{"bond": "C-H", "radicals_formed": "C=CC1[CH]OC(Cl)C1 + [H]", "bond_dissociation_enthalpy_kcal_per_mol": 95.7}
{"bond": "C-H", "radicals_formed": "C=CC1CO[C](Cl)C1 + [H]", "bond_dissociation_enthalpy_kcal_per_mol": 96.4}
{"bond": "C-H", "radicals_formed": "C=CC1[CH]C(Cl)OC1 + [H]", "bond_dissociation_enthalpy_kcal_per_mol": 98.5}